## Calculated conformers (isolated molecules, atoms numbered as in the SMILES, hydrogens last, ±0.1 kcal/mol)

### N=C/C=C/C(=O)O

| conformer | shape | relative energy (kcal/mol) |
| --- | --- | --- |
| 1 | N1-C2-C3-C4 180°; C3-C4-C5-O6 0°; C4-C5-O7-H12 180° | 0.00 |
| 2 | N1-C2-C3-C4 -180°; C3-C4-C5-O6 -179°; C4-C5-O7-H12 -180° | 0.05 |
| 3 | N1-C2-C3-C4 -180°; C3-C4-C5-O6 1°; C4-C5-O7-H12 180° | 0.70 |
| 4 | N1-C2-C3-C4 180°; C3-C4-C5-O6 179°; C4-C5-O7-H12 -180° | 1.04 |
| 5 | N1-C2-C3-C4 0°; C3-C4-C5-O6 179°; C4-C5-O7-H12 180° | 2.42 |

### NCc1ccccc1-c1ccccc1

| conformer | shape | relative energy (kcal/mol) |
| --- | --- | --- |
| 1 | H15-N1-C2-C3 -173°; N1-C2-C3-C4 86°; C7-C8-C9-C10 48° | 0.00 |
| 2 | H15-N1-C2-C3 -51°; N1-C2-C3-C4 111°; C7-C8-C9-C10 -62° | 0.06 |
| 3 | H15-N1-C2-C3 -54°; N1-C2-C3-C4 -17°; C7-C8-C9-C10 -120° | 1.27 |
| 4 | H15-N1-C2-C3 -180°; N1-C2-C3-C4 -85°; C7-C8-C9-C10 89° | 1.55 |

### C=C[C@@H](C#CC)O/C=C\OC(C)=O

| conformer | shape | relative energy (kcal/mol) |
| --- | --- | --- |
| 1 | C1-C2-C3-C4 2°; C2-C3-O7-C8 -67°; C3-O7-C8-C9 -174°; C8-C9-O10-C11 176°; C9-O10-C11-C12 180° | 0.00 |
| 2 | C1-C2-C3-C4 7°; C2-C3-O7-C8 170°; C3-O7-C8-C9 -167°; C8-C9-O10-C11 178°; C9-O10-C11-C12 179° | 0.35 |
| 3 | C1-C2-C3-C4 -124°; C2-C3-O7-C8 172°; C3-O7-C8-C9 -171°; C8-C9-O10-C11 177°; C9-O10-C11-C12 179° | 0.58 |
| 4 | C1-C2-C3-C4 117°; C2-C3-O7-C8 176°; C3-O7-C8-C9 -178°; C8-C9-O10-C11 -180°; C9-O10-C11-C12 179° | 0.69 |
| 5 | C1-C2-C3-C4 117°; C2-C3-O7-C8 175°; C3-O7-C8-C9 173°; C8-C9-O10-C11 -180°; C9-O10-C11-C12 -179° | 0.73 |